Enthalpies of homolysis, computed (gas phase, 298.15 K, ±0.6 kcal/mol)

**CSCC(C)CCc1ccccc1**

bond: radicals formed | enthalpy of homolysis (kcal/mol)
C-S: [CH3] (methyl radical) + CC(C[S])CCc1ccccc1 | 73.7
C-S: C[S] + [CH2]C(C)CCc1ccccc1 | 74.0
C-C: [CH2]SC + C[CH]CCc1ccccc1 | 81.4
C-C: CSC[CH]CCc1ccccc1 + [CH3] (methyl radical) | 86.3
C-C: C[CH]CSC + [CH2]Cc1ccccc1 | 87.9
C-C: [CH2]C(C)CSC + [CH2]c1ccccc1 (benzyl radical) | 78.4
C-C: [CH2]CC(C)CSC + [c]1ccccc1 (phenyl radical) | 103.4
C-H: [CH2]SCC(C)CCc1ccccc1 + [H] (hydrogen atom) | 94.8
C-H: CS[CH]C(C)CCc1ccccc1 + [H] (hydrogen atom) | 92.5
C-H: CSC[C](C)CCc1ccccc1 + [H] (hydrogen atom) | 96.9
C-H: [CH2]C(CCc1ccccc1)CSC + [H] (hydrogen atom) | 101.2
C-H: CSCC(C)[CH]Cc1ccccc1 + [H] (hydrogen atom) | 98.6
C-H: CSCC(C)C[CH]c1ccccc1 + [H] (hydrogen atom) | 88.1
C-H: CSCC(C)CCc1[c]cccc1 + [H] (hydrogen atom) | 112.4
C-H: CSCC(C)CCc1c[c]ccc1 + [H] (hydrogen atom) | 112.3
C-H: CSCC(C)CCc1cc[c]cc1 + [H] (hydrogen atom) | 112.8

**C#Cc1cccc(NC(=O)CC(=O)O)c1**

C-C: [C]#C + O=C(O)CC(=O)Nc1c[c]ccc1 | 139.5
C-N: C#Cc1c[c]ccc1 + [NH]C(=O)CC(=O)O | 113.0
C-N: C#Cc1cccc([NH])c1 + O=[C]CC(=O)O | 87.6
C-C: C#Cc1cccc(N[C]=O)c1 + [CH2]C(=O)O | 84.3
C-C: C#Cc1cccc(NC([CH2])=O)c1 + O=[C]O | 89.4
C-O: C#Cc1cccc(NC(=O)C[C]=O)c1 + [OH] (hydroxyl radical) | 110.7
C-H: [C]#Cc1cccc(NC(=O)CC(=O)O)c1 + [H] (hydrogen atom) | 130.7
C-H: C#Cc1[c]ccc(NC(=O)CC(=O)O)c1 + [H] (hydrogen atom) | 114.6
C-H: C#Cc1c[c]cc(NC(=O)CC(=O)O)c1 + [H] (hydrogen atom) | 112.9
C-H: C#Cc1cc[c]c(NC(=O)CC(=O)O)c1 + [H] (hydrogen atom) | 113.6
N-H: C#Cc1cccc([N]C(=O)CC(=O)O)c1 + [H] (hydrogen atom) | 100.1
C-H: C#Cc1cccc(NC(=O)[CH]C(=O)O)c1 + [H] (hydrogen atom) | 92.3
O-H: C#Cc1cccc(NC(=O)CC([O])=O)c1 + [H] (hydrogen atom) | 112.1
C-H: C#Cc1[c]c(NC(=O)CC(=O)O)ccc1 + [H] (hydrogen atom) | 114.8

**CS(=O)(=O)c1ccc2cccc(S)c2c1**

C-S: [CH3] (methyl radical) + O=[S](=O)c1ccc2cccc(S)c2c1 | 71.8
C-S: C[S](=O)=O + Sc1cccc2cc[c]cc12 | 83.1
C-S: CS(=O)(=O)c1ccc2ccc[c]c2c1 + [SH] (sulfanyl radical) | 88.0
C-H: [CH2]S(=O)(=O)c1ccc2cccc(S)c2c1 + [H] (hydrogen atom) | 104.2
C-H: CS(=O)(=O)c1[c]cc2cccc(S)c2c1 + [H] (hydrogen atom) | 114.7
C-H: CS(=O)(=O)c1c[c]c2cccc(S)c2c1 + [H] (hydrogen atom) | 113.4
C-H: CS(=O)(=O)c1ccc2[c]ccc(S)c2c1 + [H] (hydrogen atom) | 113.7
C-H: CS(=O)(=O)c1ccc2c[c]cc(S)c2c1 + [H] (hydrogen atom) | 112.8
C-H: CS(=O)(=O)c1ccc2cc[c]c(S)c2c1 + [H] (hydrogen atom) | 112.9
S-H: CS(=O)(=O)c1ccc2cccc([S])c2c1 + [H] (hydrogen atom) | 79.5
C-H: CS(=O)(=O)c1[c]c2c(S)cccc2cc1 + [H] (hydrogen atom) | 113.2

**COC1CC(S(C)(=O)=O)CCC1=O**

C-O: [CH3] (methyl radical) + CS(=O)(=O)C1CCC(=O)C([O])C1 | 82.9
C-O: C[O] (methoxy radical) + CS(=O)(=O)C1C[CH]C(=O)CC1 | 78.1
C-S: COC1C[CH]CCC1=O + C[S](=O)=O | 71.8
C-S: COC1CC([S](=O)=O)CCC1=O + [CH3] (methyl radical) | 71.7
C-H: [CH2]OC1CC(S(C)(=O)=O)CCC1=O + [H] (hydrogen atom) | 97.0
C-H: CO[C]1CC(S(C)(=O)=O)CCC1=O + [H] (hydrogen atom) | 83.3
C-H: COC1[CH]C(S(C)(=O)=O)CCC1=O + [H] (hydrogen atom) | 100.4
C-H: COC1C[C](S(C)(=O)=O)CCC1=O + [H] (hydrogen atom) | 98.2
C-H: [CH2]S(=O)(=O)C1CCC(=O)C(OC)C1 + [H] (hydrogen atom) | 104.3
C-H: COC1CC(S(C)(=O)=O)[CH]CC1=O + [H] (hydrogen atom) | 98.1
C-H: COC1CC(S(C)(=O)=O)C[CH]C1=O + [H] (hydrogen atom) | 91.5